Calculated tautomers (gas phase, 298.15 K, ±1.4 to 3 kJ/mol)

tautomer A: tautomer B; ΔH (A to B) (kJ/mol); ΔG (A to B) (kJ/mol); B at equilibrium (%)
[O-][N+](O)=CCCS: O=[N+]([O-])CCCS; -49.9; -47.6; >99
[N-]=[N+]=NC(O)=CCCCl: [N-]=[N+]=NC(=O)CCCCl; -81.0; -81.7; >99
[N-]=[N+]=NC(=O)CCC=[N+]([O-])O: [N-]=[N+]=NC(=O)CCC[N+](=O)[O-]; -52.7; -52.9; >99
[N-]=[N+]=NC(O)=CCC=[N+]([O-])O: [N-]=[N+]=NC(=O)CCC[N+](=O)[O-]; -110.7; -112.6; >99
[N-]=[N+]=NC(O)=CCC[N+](=O)[O-]: [N-]=[N+]=NC(=O)CCC[N+](=O)[O-]; -73.5; -75.5; >99
C#CCCCC(Br)CC(=C)O: C#CCCCC(Br)CC(C)=O; -47.8; -49.9; >99
C#CCCCC(Br)C=C(C)O: C#CCCCC(Br)CC(C)=O; -36.8; -36.6; >99
C=C(C)CCC(Br)NC(=C)O: C=C(C)CCC(Br)NC(C)=O; -91.7; -95.1; >99
C=C(C)CCC(Br)N=C(C)O: C=C(C)CCC(Br)NC(C)=O; -46.3; -49.3; >99
C=C(O)OCCC(Br)C#CC: CC#CC(Br)CCOC(C)=O; -107.7; -110.3; >99
C=C(O)C(Br)CCC1CC1: CC(=O)C(Br)CCC1CC1; -45.3; -46.1; >99
CC(O)=C(Br)CCC1CC1: CC(=O)C(Br)CCC1CC1; -31.5; -32.3; >99
C=C(O)C(Br)CCc1ccc(C(F)(F)F)cc1: CC(=O)C(Br)CCc1ccc(C(F)(F)F)cc1; -46.2; -50.1; >99
CC(O)=C(Br)CCc1ccc(C(F)(F)F)cc1: CC(=O)C(Br)CCc1ccc(C(F)(F)F)cc1; -28.6; -31.1; >99